# Heats of reaction, calculated (gas phase, 298.15 K, ±0.03 eV)

reaction	reaction enthalpy (eV)	ΔG (eV)	log10 K
COC(=O)C(CCN(C)C)COC(C)=O + ClCl (chlorine) → COC(=O)C(Cl)(CCN(C)C)COC(C)=O + Cl (hydrogen chloride)	-1.197	-1.166	19.7
COC(=O)C(CCN(C)C)COC(C)=O + ClCl (chlorine) → CC(=O)OCC(CCN(C)C)C(=O)OCCl + Cl (hydrogen chloride)	-1.279	-1.279	21.6
COC(=O)C(CCN(C)C)COC(C)=O + O (water) → CC(=O)O (acetic acid) + COC(=O)C(CO)CCN(C)C	0.044	-0.037	0.6
COC(=O)C(CCN(C)C)COC(C)=O + O (water) → CC(=O)OCC(CCN(C)C)C(=O)O + CO (methanol)	0.186	0.108	-1.8
COC(=O)C(CCN(C)C)COC(C)=O + C (methane) → CCN(C)C + COC(=O)C(C)COC(C)=O	0.116	-0.038	0.6
COC(=O)C(CCN(C)C)COC(C)=O + C (methane) → CCCN(C)C + COC(=O)CCOC(C)=O	0.178	0.036	-0.6
COC(=O)C(CCO)CC(F)(F)F → C=CC(CC(F)(F)F)C(=O)OC + O (water)	0.415	-0.073	1.2
COC(=O)C(CCO)CC(F)(F)F + C (methane) → CCC(CCO)C(=O)OC + FC(F)F (fluoroform)	0.388	0.321	-5.4
COC(=O)C(CCO)CC(F)(F)F → COC(=O)C(CC=O)CC(F)(F)F + [H][H] (hydrogen)	0.736	0.379	-6.4
COC(=O)C(CCO)CC(F)(F)F + ClCl (chlorine) → COC(=O)C(Cl)(CCO)CC(F)(F)F + Cl (hydrogen chloride)	-1.091	-1.014	17.1
COC(=O)C(CCO)CC(F)(F)F + O (water) → CO (methanol) + O=C(O)C(CCO)CC(F)(F)F	0.240	0.208	-3.5
COC(=O)C(CCO)CC(F)(F)F + C (methane) → CC(F)(F)F + COC(=O)C(C)CCO	0.002	-0.043	0.7
COC(=O)C(CCO)CC(F)(F)F + ClCl (chlorine) → COC(=O)C(CCO)C(Cl)C(F)(F)F + Cl (hydrogen chloride)	-1.043	-0.974	16.5
COC(=O)C(CCOC(C)=O)CC(C)=O + ClCl (chlorine) → COC(=O)C(CC(C)=O)C(Cl)COC(C)=O + Cl (hydrogen chloride)	-1.278	-1.245	21.0
COC(=O)C(CCOC(C)=O)CC(C)=O + C (methane) → CC=O (acetaldehyde) + CCC(CCOC(C)=O)C(=O)OC	0.414	0.352	-5.9
COC(=O)C(CCOC(C)=O)CC(C)=O + O (water) → CC(=O)O (acetic acid) + COC(=O)C(CCO)CC(C)=O	0.165	0.116	-2.0
COC(=O)C(CCOC(C)=O)CC(C)=O + CN (methylamine) → CN=C(C)CC(CCOC(C)=O)C(=O)OC + O (water)	-0.040	0.004	-0.1
COC(=O)C(CCOC(C)=O)CC(C)=O + C (methane) → CCC(CC(C)=O)C(=O)OC + COC(C)=O (methyl acetate)	0.202	0.084	-1.4
COC(=O)C(CCOC(C)=O)CC(C)=O + O (water) → COC(=O)C(CCOC(C)=O)CC(C)(O)O	-0.232	0.320	-5.4
COC(=O)C(CCOC(C)=O)CC(C)=O + C#N (hydrogen cyanide) → COC(=O)C(CCOC(C)=O)CC(C)(O)C#N	-0.441	0.157	-2.6
COC(=O)C(CCOC(C)=O)CC(C)=O + [H][H] (hydrogen) → COC(=O)C(CCOC(C)=O)CC(C)O	-0.603	-0.195	3.3
COC(=O)C(CCS)CC(=O)O → COC(=O)C(C)CCS + O=C=O (carbon dioxide)	-0.344	-0.800	13.5
COC(=O)C(CCS)CC(=O)O + C (methane) → CC(=O)O (acetic acid) + COC(=O)C(C)CCS	0.050	-0.060	1.0
COC(=O)C(CCS)CC(=O)O + ClCl (chlorine) → COC(=O)C(Cl)(CCS)CC(=O)O + Cl (hydrogen chloride)	-1.196	-1.153	19.5
COC(=O)C(CCS)CC(=O)O + C (methane) → CCC(CC(=O)O)C(=O)OC + CS (methanethiol)	0.115	0.017	-0.3
COC(=O)C(CCS)CC(=O)O + O (water) → CO (methanol) + O=C(O)CC(CCS)C(=O)O	0.198	0.146	-2.5
COC(=O)C(CCS)CC(=O)O + ClCl (chlorine) → COC(=O)C(CC(=O)O)C(Cl)CS + Cl (hydrogen chloride)	-1.319	-1.259	21.3
COC(=O)C(CCS)CC(=O)O + CN (methylamine) → CNC(=O)CC(CCS)C(=O)OC + O (water)	-0.324	-0.274	4.6
COC(=O)C(CCS)CC(=O)O + CO (methanol) → COC(=O)CC(CCS)C(=O)OC + O (water)	-0.247	-0.186	3.1
COC(=O)CC(C)CCN(C)C + ClCl (chlorine) → COC(=O)CC(C)CCN(C)CCl + Cl (hydrogen chloride)	-1.457	-1.440	24.3
COC(=O)CC(C)CCN(C)C + C (methane) → CC(C)CCN(C)C + COC(C)=O (methyl acetate)	0.165	-0.006	0.1
COC(=O)CC(C)CCN(C)C + C (methane) → CCC(=O)OC + CCCCN(C)C	0.239	0.057	-1.0
COC(=O)CC(C)CCN(C)C + ClCl (chlorine) → COC(=O)C(Cl)C(C)CCN(C)C + Cl (hydrogen chloride)	-1.071	-1.067	18.0
COC(=O)CC(C)CCN(C)C + O (water) → CC(CCN(C)C)CC(=O)O + CO (methanol)	0.237	0.197	-3.3
COC(=O)CC(C=O)CCC(C)(C)C + ClCl (chlorine) → COC(=O)C(Cl)C(C=O)CCC(C)(C)C + Cl (hydrogen chloride)	-1.049	-1.018	17.2
COC(=O)CC(C=O)CCC(C)(C)C + C (methane) → CCC(C=O)CCC(C)(C)C + COC=O (methyl formate)	0.444	0.322	-5.4
COC(=O)CC(C=O)CCC(C)(C)C + [H][H] (hydrogen) → COC(=O)CC(CO)CCC(C)(C)C	-0.704	-0.328	5.6
COC(=O)CC(C=O)CCC(C)(C)C + ClCl (chlorine) → COC(=O)CC(C=O)CC(Cl)C(C)(C)C + Cl (hydrogen chloride)	-1.336	-1.269	21.4
COC(=O)CC(C=O)CCC(C)(C)C + O (water) → COC(=O)CC(CCC(C)(C)C)C(O)O	-0.345	0.181	-3.1
COC(=O)CC(C=O)CCC(C)(C)C + OO (hydrogen peroxide) → COC(=O)CC(CCC(C)(C)C)C(=O)O + O (water)	-3.819	-3.754	63.5
COC(=O)CC(C=O)CCC(C)(C)C + C#N (hydrogen cyanide) → COC(=O)CC(CCC(C)(C)C)C(O)C#N	-0.580	-0.092	1.6
COC(=O)CC(C=O)CCC(C)(C)C + CN (methylamine) → CN=CC(CCC(C)(C)C)CC(=O)OC + O (water)	-0.223	-0.151	2.5